**Computed enthalpies of isomers of C13H17NO (gas phase, 298.15 K, machine-learned potential, ±1 kJ/mol)**

isomer: enthalpy above the lowest of these (kJ/mol)
CC(=O)N[C@@H]1CC[C@H](c2ccccc2)C1: 0
CC(=O)N[C@@H]1CC[C@@H](c2ccccc2)C1: 2